Relaxed molecules, calculated positions (Å). Atoms in the order of the SMILES, hydrogens last

atom  x (Å)   y (Å)   z (Å)
O1    1.137   -0.223  1.101
C2    0.107   -0.075  0.477
C3    -0.490  -1.223  -0.313
C4    0.401   -2.446  -0.257
C5    1.696   -2.224  -0.991
O6    1.897   -1.313  -1.759
C7    2.793   -3.267  -0.784
F8    3.047   -3.425  0.534
F9    2.345   -4.460  -1.257
C10   -0.606  1.235   0.480
C11   -0.030  2.301   1.175
C12   -0.654  3.537   1.215
C13   -1.867  3.702   0.554
Cl14  -2.655  5.239   0.602
C15   -2.458  2.658   -0.144
C16   -1.819  1.425   -0.180
H17   -0.633  -0.900  -1.344
H18   -1.478  -1.451  0.091
H19   0.632   -2.726  0.770
H20   -0.085  -3.307  -0.720
H21   3.709   -2.994  -1.302
H22   0.911   2.140   1.679
H23   -0.217  4.367   1.748
H24   -3.400  2.813   -0.650
H25   -2.281  0.615   -0.727

SMILES: O=C(CCC(=O)C(F)F)c1ccc(Cl)cc1

---

atom  x (Å)   y (Å)   z (Å)
C1    0.944   2.452   0.030
Si2   0.607   0.900   -0.930
C3    -0.683  1.168   -2.238
C4    2.175   0.201   -1.656
N5    -0.106  -0.233  0.220
C6    0.376   -1.373  0.521
C7    -0.216  -2.317  1.479
C8    -1.343  -2.237  2.212
C9    -2.409  -1.191  2.337
O10   -3.331  -1.407  3.087
O11   -2.319  -0.072  1.638
H12   1.335   3.233   -0.623
H13   0.030   2.826   0.493
H14   1.674   2.278   0.821
H15   -0.881  0.249   -2.790
H16   -1.621  1.502   -1.793
H17   -0.358  1.925   -2.953
H18   2.924   0.001   -0.890
H19   2.609   0.915   -2.357
H20   1.990   -0.723  -2.205
H21   1.304   -1.734  0.066
H22   0.362   -3.225  1.602
H23   -1.568  -3.078  2.854
H24   -1.494  -0.059  1.074

SMILES: C[Si](C)(C)/N=C/C=C\C(=O)O

---

atom  x (Å)   y (Å)   z (Å)
C1    -1.456  1.196   -2.092
C2    -0.190  1.538   -1.378
O3    0.921   1.478   -1.824
O4    -0.460  1.965   -0.106
C5    0.559   2.018   0.843
O6    0.595   2.950   1.583
C7    1.462   0.809   0.927
C8    0.709   -0.489  0.797
C9    -0.233  -0.862  1.752
C10   -0.928  -2.052  1.589
N11   -0.747  -2.882  0.556
C12   0.162   -2.520  -0.351
C13   0.906   -1.347  -0.279
H14   -1.238  0.983   -3.132
H15   -1.900  0.323   -1.614
H16   -2.163  2.018   -2.007
H17   1.959   0.877   1.892
H18   2.212   0.894   0.143
H19   -0.430  -0.233  2.612
H20   -1.665  -2.357  2.320
H21   0.303   -3.202  -1.179
H22   1.620   -1.104  -1.054

SMILES: CC(=O)OC(=O)Cc1ccncc1

---

atom  x (Å)   y (Å)   z (Å)
O1    1.016   -1.073  3.107
N2    0.820   -1.305  1.942
C3    -0.003  -0.249  1.264
C4    -1.384  -0.875  1.058
C5    -2.322  0.046   0.317
F6    -2.473  1.228   1.033
C7    0.666   0.112   -0.031
C8    0.875   1.441   -0.377
C9    1.464   1.735   -1.602
N10   1.858   0.807   -2.477
C11   1.663   -0.468  -2.130
C12   1.075   -0.866  -0.936
H13   -0.071  0.612   1.928
H14   -1.809  -1.125  2.031
H15   -1.283  -1.801  0.488
H16   -1.935  0.307   -0.666
H17   -3.308  -0.403  0.212
H18   0.576   2.238   0.291
H19   1.627   2.764   -1.894
H20   1.994   -1.211  -2.844
H21   0.954   -1.916  -0.714

SMILES: O=N[C@H](CCF)c1ccncc1